# Computed acidities (gas phase, 298.15 K, ±0.6 kcal/mol)

## CS(=O)(=O)CNC(=O)CC(N)=O

ion formed	atom	deprotonation enthalpy (kcal/mol)
CS(=O)(=O)C[N-]C(=O)CC(N)=O	N	331.6
CS(=O)(=O)CNC(=O)[CH-]C(N)=O	C	334.7
CS(=O)(=O)CNC(=O)CC([NH-])=O	N	338.1
CS(=O)(=O)[CH-]NC(=O)CC(N)=O	C	353.6
[CH2-]S(=O)(=O)CNC(=O)CC(N)=O	C	354.0

## CS(=O)(=O)CNC(=O)CCc1ccccc1

ion formed	atom	deprotonation enthalpy (kcal/mol)
CS(=O)(=O)C[N-]C(=O)CCc1ccccc1	N	341.4
CS(=O)(=O)CNC(=O)[CH-]Cc1ccccc1	C	355.8
CS(=O)(=O)[CH-]NC(=O)CCc1ccccc1	C	361.0
[CH2-]S(=O)(=O)CNC(=O)CCc1ccccc1	C	361.2